Vibrations of C=CO[C@H](/C=C/O)[S@@](C)=O, C6H10O3S (calculated, gas phase, harmonic)

Frequencies (harmonic, cm-1): 66, 72, 82, 140, 143, 170, 192, 238, 244, 285, 314, 345, 416, 454, 473, 572, 679, 699, 714, 800, 837, 853, 897, 954, 975, 976, 982, 998, 1104, 1109, 1148, 1229, 1256, 1267, 1326, 1332, 1357, 1367, 1403, 1440, 1456, 1464, 1682, 1724, 3034, 3051, 3161, 3163, 3174, 3179, 3215, 3221, 3275, 3817
Zero-point energy: 98.0 kcal/mol
Entropy at 298.15 K (vibrations below 60 cm^-1 counted as 60): 448.3 J/(mol K)
Rotational constants (GHz): 1.294, 0.902, 0.650